Isomers of C5H4N2O2S (calculated, isolated molecules, 298.15 K, machine-learned potential, ±0.5 kcal/mol):

isomer: ΔH relative to the lowest isomer listed (kcal/mol)
- O=[N+]([O-])c1cccnc1S: 77.3
- O=C(O)c1ccc(S)nn1: 21.8
- O=C(O)c1ncc(S)cn1: 7.6
- O=C(O)c1ccnc(S)n1: 0.0
- O=[N+]([O-])c1ccc(S)cn1: 78.4
- NC(=O)c1nc(C=O)cs1: 2.4